## Geometry and vibrations, calculated (isolated molecules, Å, at the energy minimum)

### CC(=O)[C@]12CCCCC[C@H]1NCC2, C11H19NO

Frequencies (harmonic, cm-1): 57, 68, 143, 154, 169, 208, 240, 262, 294, 319, 336, 382, 397, 428, 471, 502, 521, 587, 613, 634, 715, 780, 803, 843, 863, 888, 892, 938, 958, 986, 991, 995, 1014, 1042, 1047, 1051, 1085, 1121, 1129, 1133, 1144, 1170, 1190, 1205, 1229, 1236, 1268, 1284, 1303, 1315, 1320, 1350, 1358, 1379, 1387, 1390, 1392, 1397, 1404, 1404, 1453, 1477, 1484, 1489, 1491, 1494, 1500, 1502, 1504, 1530, 1756, 2969, 3008, 3013, 3016, 3020, 3027, 3037, 3044, 3057, 3063, 3065, 3067, 3081, 3092, 3095, 3115, 3123, 3156, 3528
Zero-point energy: 7.900 eV
Entropy at 298.15 K (vibrations below 60 cm^-1 counted as 60): 450.5 J/(mol K)
Rotational constants (GHz): 1.008, 0.798, 0.595

32
CC(=O)[C@]12CCCCC[C@H]1NCC2 C11H19NO
H 3.151 -2.027 -0.467
C 1.546 0.960 0.345
H -0.081 2.744 1.158
H -2.246 0.385 1.947
H 0.719 -2.391 -0.037
H -1.716 -1.162 2.629
H -0.381 2.530 -1.243
H 1.625 1.354 -0.672
O -1.856 -2.243 0.071
N -0.668 1.996 0.815
H 1.907 1.750 1.010
C 0.081 0.734 0.730
C 2.429 -1.231 -0.654
H 2.766 -0.712 -1.558
H -2.753 0.816 -0.449
H 3.483 0.095 0.649
C -0.775 -0.128 -0.254
H 0.444 -0.099 -2.022
C -2.268 -0.693 1.813
H -1.910 3.055 -0.518
C -1.170 2.256 -0.530
C -0.006 -0.847 -1.362
C -1.640 -1.133 0.508
H 1.171 -2.598 -1.707
H 2.186 -0.778 1.434
H 0.089 0.271 1.722
H -3.288 -1.068 1.851
C 1.063 -1.849 -0.920
H -1.849 0.739 -1.961
C 2.458 -0.254 0.512
H -0.753 -1.375 -1.952
C -1.759 0.904 -0.889

### CC(=O)CCC(=O)/C=C\Br, C7H9BrO2

Frequencies (harmonic, cm-1): 27, 34, 57, 93, 114, 148, 218, 258, 310, 320, 396, 476, 526, 539, 615, 620, 712, 741, 764, 794, 886, 955, 971, 998, 1037, 1083, 1151, 1193, 1221, 1247, 1269, 1348, 1379, 1400, 1414, 1440, 1460, 1474, 1486, 1638, 1720, 1778, 3042, 3045, 3062, 3102, 3112, 3114, 3165, 3167, 3218
Zero-point energy: 3.989 eV
Entropy at 298.15 K (vibrations below 60 cm^-1 counted as 60): 452.1 J/(mol K)
Rotational constants (GHz): 2.068, 0.401, 0.364

19
CC(=O)CCC(=O)/C=C\Br C7H9BrO2
Br 3.344 -2.076 -0.421
C 2.535 0.677 0.005
H 0.883 -1.464 1.007
C 1.085 0.528 0.287
O 0.458 1.541 0.540
H -1.261 -0.145 1.474
C -1.787 0.053 -0.592
H -2.789 1.645 0.376
C -1.079 -0.671 0.538
H 2.853 1.713 0.040
C 0.405 -0.818 0.269
C 3.491 -0.211 -0.273
O -1.353 0.026 -1.723
H 0.573 -1.279 -0.705
H -3.700 0.142 0.369
C -3.052 0.779 -0.233
H -1.543 -1.657 0.624
H 4.505 0.112 -0.448
H -3.568 1.104 -1.131

### C=CCCO/C=C/B(O)O, C6H11BO3

Frequencies (harmonic, cm-1): 36, 49, 63, 106, 123, 144, 206, 268, 329, 357, 418, 450, 482, 497, 551, 612, 662, 669, 827, 859, 882, 889, 938, 990, 1005, 1011, 1013, 1036, 1041, 1077, 1179, 1200, 1257, 1273, 1290, 1323, 1366, 1368, 1404, 1412, 1424, 1459, 1480, 1518, 1662, 1699, 3013, 3035, 3063, 3093, 3140, 3150, 3169, 3202, 3240, 3868, 3900
Zero-point energy: 4.698 eV
Entropy at 298.15 K (vibrations below 60 cm^-1 counted as 60): 444.5 J/(mol K)
Rotational constants (GHz): 3.996, 0.433, 0.406

21
C=CCCO/C=C/B(O)O C6H11BO3
H 0.781 -4.480 1.002
H 1.101 -2.002 -2.255
H -0.537 -2.307 -1.686
B -0.635 3.271 0.992
C 0.449 -1.956 -1.379
H 0.481 1.996 -0.559
H 1.322 -0.131 -0.614
H -1.692 4.087 2.388
C -0.802 0.811 0.608
H 0.495 4.481 -0.052
C 0.346 -3.877 0.218
H -1.527 0.762 1.410
H -0.641 -4.150 -0.131
H 0.029 0.121 -1.801
C 0.355 -0.502 -0.965
O -1.536 3.217 2.018
C 0.992 -2.833 -0.295
O -0.593 -0.411 0.089
C -0.239 1.977 0.250
O -0.125 4.505 0.676
H 1.976 -2.578 0.085

### N[C@]1(N[C@H](CO)c2cncnc2)CCCN1, C10H17N5O

Frequencies (harmonic, cm-1): 47, 57, 77, 104, 136, 161, 185, 210, 251, 265, 286, 299, 367, 406, 412, 424, 469, 488, 543, 554, 612, 637, 691, 699, 743, 750, 780, 819, 828, 851, 875, 898, 907, 919, 938, 967, 996, 1002, 1006, 1019, 1037, 1061, 1067, 1081, 1084, 1114, 1140, 1153, 1184, 1196, 1216, 1237, 1245, 1264, 1274, 1296, 1304, 1321, 1332, 1357, 1371, 1377, 1385, 1409, 1446, 1453, 1463, 1486, 1500, 1501, 1511, 1513, 1522, 1604, 1630, 1664, 2999, 3013, 3044, 3073, 3075, 3086, 3110, 3124, 3142, 3174, 3190, 3200, 3458, 3486, 3506, 3543, 3598
Zero-point energy: 7.768 eV
Entropy at 298.15 K (vibrations below 60 cm^-1 counted as 60): 493.8 J/(mol K)
Rotational constants (GHz): 1.026, 0.358, 0.316

33
N[C@]1(N[C@H](CO)c2cncnc2)CCCN1 C10H17N5O
H 0.097 -0.457 3.900
C 1.372 -1.579 -1.962
H 1.810 -0.638 2.251
O -2.011 0.975 -0.932
H -1.180 2.102 3.349
H 0.175 -4.232 -3.362
C 0.307 0.364 1.035
N -0.910 -2.506 -3.100
H 1.105 1.198 -2.143
N 1.357 -2.824 -2.435
H 0.198 -1.638 0.732
H -0.698 2.529 -1.318
C 0.270 -0.727 -2.020
H 0.814 1.120 4.203
H -1.180 1.536 -2.687
H 1.984 1.112 2.143
C 1.259 0.300 2.231
C -0.866 -1.257 -2.619
N 1.036 0.697 -0.175
H -1.779 -0.683 -2.699
H 1.561 1.551 -0.045
C -0.933 1.159 2.866
C 0.386 0.691 -1.491
C -0.907 1.500 -1.631
H -1.785 0.493 2.965
H -0.220 2.293 1.333
H 2.293 -1.240 -1.506
H -1.143 -0.825 0.250
N -0.426 -0.877 0.964
C 0.204 -3.220 -2.980
C 0.344 0.498 3.443
N -0.685 1.396 1.431
H -1.848 1.188 0.009